Isomers, calculated (gas phase, 298.15 K)

**C6H9NO (±0.18 kcal/mol)**

isomer                 relative enthalpy (kcal/mol)
C#C[C@@H]1N[C@H]1COC   0.0
C#C[C@@H]1N[C@@H]1COC  0.9

**C7H12O4S2 (±0.6 kcal/mol)**

isomer                                   relative enthalpy (kcal/mol)
CS(=O)(=O)[C@@H]1CCSC[C@H]1C(=O)O        0.0
C[S@@](=O)[C@H]1CC[C@H](S(C)(=O)=O)C1=O  32.6

**C10H20OSSi (±0.2 kcal/mol)**

isomer                           relative enthalpy (kcal/mol)
C=C[C@@H](S/C=C\CCO)[Si](C)(C)C  0.0
C=C[C@@H](S/C=C/CCO)[Si](C)(C)C  0.1

**C5H10N2O2 (±0.19 kcal/mol)**

isomer                          relative enthalpy (kcal/mol)
C[C@@H]1CCN[C@H]1[N+](=O)[O-]   0.0
C[C@@H]1CCN[C@@H]1[N+](=O)[O-]  1.7